# Isomers (calculated, isolated molecules, 298.15 K)

## C16H20N2O (±0.8 kcal/mol)

isomer: relative enthalpy (kcal/mol)
c1cc2cc(COC3CCCCCC3)ccc2nn1: 0.0
C#Cc1ncccc1N(C)[C@@H]1C[C@H]2CCOC[C@H]2C1: 29.5

## C12H15F3N4O5 (±0.3 kcal/mol)

CCO[C@@H]1C[C@@](C(=O)N(C(=O)O)c2cc[nH]n2)(C(F)(F)F)O[C@H]1N: 0.0
CCO[C@@H]1C[C@](C(=O)N(C(=O)O)c2cc[nH]n2)(C(F)(F)F)O[C@@H]1N: 1.1
CCO[C@@H]1C[C@](C(=O)N(C(=O)O)c2cc[nH]n2)(C(F)(F)F)O[C@H]1N: 2.6
CCO[C@@H]1C[C@@](C(=O)N(C(=O)O)c2cc[nH]n2)(C(F)(F)F)O[C@@H]1N: 3.2

## C8H11N (±0.19 kcal/mol)

C[C@@H]1C[C@@H]1/C=C/CC#N: 0.0
C[C@@H]1C[C@H]1/C=C/CC#N: 0.3
C[C@@H]1C[C@H]1/C=C\CC#N: 1.9
C[C@@H]1C[C@@H]1/C=C\CC#N: 2.2

## C10H9NO2 (±0.6 kcal/mol)

COC(=O)c1cccc2cc[nH]c12: 0.0
COC(=O)c1cc2ccccc2[nH]1: 2.3
CC(=O)c1cc2cccc(O)c2[nH]1: 4.6
CC(=O)Oc1cccc2cc[nH]c12: 5.0
CC(=O)Oc1cc2ccccc2[nH]1: 5.4
O=Cc1cccc2cc(CO)[nH]c12: 12.1
CC(=O)c1ccc(-c2ccco2)[nH]1: 23.4
COc1cccnc1-c1ccco1: 43.1
CC#Cc1ncccc1OC(C)=O: 48.1
CC#Cc1ncccc1C(=O)OC: 51.4
C#CCc1cccnc1C(=O)OC: 56.0
c1coc(-c2ccc([C@@H]3CO3)[nH]2)c1: 58.3

## C11H15NO2 (±0.2 kcal/mol)

CC(=O)CCN(C)/C=C/c1ccco1: 0.0
CC(=O)CCN(C)/C=C\c1ccco1: 3.3

## C10H10FNS (±0.2 kcal/mol)

CS/C=C/C=N/c1ccc(F)cc1: 0.0
CS/C=C/C=N\c1ccc(F)cc1: 0.3
CS/C=C\C=N\c1ccc(F)cc1: 0.5
CS/C=C\C=N/c1ccc(F)cc1: 3.1

## C7H13NS (±0.4 kcal/mol)

CSCCCCCC#N: 0.0
C=C[C@@H](C)N/C=C\SC: 23.3
CSC/C=N/CC1CC1: 29.1
CSC/N=C/CC1CC1: 31.1
CSCC#CCN(C)C: 48.3

## C12H15N5O (±0.3 kcal/mol)

C[C@@H]1CCN[C@H]1C(=O)Nc1[nH]nc2cccnc12: 0.0
C[C@@H]1CCN[C@@H]1C(=O)Nc1[nH]nc2cccnc12: 0.5